**Computed conformers of c1ccc2nc(CN[C@@H]3CN[C@H]4Cc5c[nH]nc5[C@@H]43)ncc2c1 (isolated molecules, atoms numbered as in the SMILES, hydrogens last, ±0.1 kcal/mol)**

conformer,shape,energy above the lowest (kcal/mol)
1,N5-C6-C7-N8 13°; C6-C7-N8-C9 73°; C7-N8-C9-C10 -164°,0.00
2,N5-C6-C7-N8 -19°; C6-C7-N8-C9 -71°; C7-N8-C9-C10 -77°,0.62
3,N5-C6-C7-N8 109°; C6-C7-N8-C9 -63°; C7-N8-C9-C10 -75°,0.76
4,N5-C6-C7-N8 -71°; C6-C7-N8-C9 -64°; C7-N8-C9-C10 -76°,1.52